Computed geometry (gas phase, Å, at the energy minimum):

C[C@@H]1CSc2[nH]c(COc3cncc4nc[nH]c34)cc21, C14H14N4OS

34
C[C@@H]1CSc2[nH]c(COc3cncc4nc[nH]c34)cc21 C14H14N4OS
H -0.4534 -3.2150 -0.5996
H 2.5369 -2.2419 3.2119
C -1.1115 0.8698 -2.5475
H 3.0388 -0.5425 3.3496
O 0.0608 1.5759 -2.6841
C 2.4656 -1.2565 2.7581
C 0.8717 1.4646 -0.3997
H 0.3715 -1.6163 2.3730
N -3.4939 0.7431 -2.9715
H -0.5101 0.2315 3.7800
C -1.1733 -0.4104 -1.9982
H -0.4163 2.9416 -1.1869
C 0.4276 2.3333 -1.5152
H -0.6863 1.5361 1.1215
C 0.5147 -0.1178 3.8987
H 0.5332 -0.8290 4.7243
C -0.9525 -2.3871 -1.0754
N -2.2258 -2.3380 -1.3529
C 2.1371 -0.0719 0.6062
N 2.0264 0.7016 -0.5126
H 1.2228 2.9912 -1.8625
H 0.6984 -1.0502 -1.2239
C 1.0127 -0.7600 2.6127
H 2.7169 0.8092 -1.2338
C 0.2537 1.1304 0.7853
S 3.2451 -1.3294 1.0950
C -2.3967 -1.0926 -1.9422
H -2.3072 2.3714 -3.4612
H 1.1365 0.7374 4.1634
C -3.5417 -0.4747 -2.4464
H -4.5008 -0.9744 -2.4234
C 1.0643 0.1534 1.4252
N -0.2564 -1.2682 -1.4540
C -2.3089 1.3854 -3.0138

Rotational constants (GHz): 0.596, 0.218, 0.196

C[C@@H]1CSc2c1nnc1sc([C@@H](NO)Oc3ncon3)cc21, C12H11N5O3S2

33
C[C@@H]1CSc2c1nnc1sc([C@@H](NO)Oc3ncon3)cc21 C12H11N5O3S2
H 2.9772 -0.8206 3.1846
N 4.5465 0.8419 3.0211
C -2.1519 -0.4918 -0.6685
N -1.9340 0.5756 -2.8281
C 4.5478 0.8514 1.7117
C -0.1967 0.6142 -1.3638
N 2.2793 -0.9083 2.4542
C -2.6267 -0.1192 -1.9291
C 1.1948 0.2534 0.6361
H -4.9902 1.2413 -2.6092
C -0.8559 -0.1194 -0.3501
C 6.4754 1.3890 2.1610
C 2.2727 0.2897 1.6757
H 2.1114 1.1058 2.3850
O 5.8657 1.2128 3.3304
H -0.3309 -0.8287 1.6981
C -4.0085 -0.6418 -2.2332
H -3.8774 -1.6027 -2.7426
H -5.3848 -1.7013 -0.8901
O 3.4977 0.5666 0.9592
H -5.8156 -0.1570 -3.3137
H 1.9570 -2.5712 1.6110
H -4.3289 0.4691 -4.0463
S -3.3044 -1.3905 0.2780
H -5.1068 0.0035 -0.4782
N 5.7379 1.1859 1.1220
N -0.6888 0.9603 -2.5466
C -0.0309 -0.3118 0.7994
C -4.6461 -0.9046 -0.8673
C -4.8407 0.2824 -3.1055
H 7.5109 1.6809 2.1891
S 1.4200 1.0413 -0.8912
O 2.7247 -1.9960 1.6469

Rotational constants (GHz): 0.769, 0.104, 0.094

C[C@@H]1CSc2cc3ncoc3cc2[C@@H](Oc2ncns2)C1, C14H13N3O2S2

34
C[C@@H]1CSc2cc3ncoc3cc2[C@@H](Oc2ncns2)C1 C14H13N3O2S2
H -1.5103 0.8150 -0.7228
H 0.8513 0.9102 2.0437
C -3.4143 1.9863 2.3220
C -0.3192 -1.4796 -0.1204
C 0.0650 -2.6437 0.5385
C 0.6324 -0.0613 1.6261
C -1.5605 2.3041 1.2771
H -0.0460 2.0461 -2.1708
H 2.2266 -3.0928 4.4784
C -0.2342 -0.7370 -2.8545
C -0.0532 -0.2010 0.4258
C 1.7327 -2.7443 3.5885
C -0.4988 0.9997 -0.3615
C 0.9086 0.1164 -2.3187
C 1.7678 0.5878 -3.4883
S -1.6765 3.6386 2.3613
H 2.1769 -0.2574 -4.0404
C 0.9892 -1.2369 2.2602
N -2.5706 1.4876 1.3673
H -0.9323 -0.1158 -3.4184
H 0.1709 -1.4883 -3.5309
N 1.2178 -3.4559 2.6503
H -0.1395 -3.6147 0.1125
C 0.7175 -2.5022 1.7578
H 1.3231 1.8196 -1.0881
O 1.6480 -1.3898 3.4485
H 1.1798 1.1924 -4.1805
H 2.5987 1.1969 -3.1334
H 1.5269 -0.5121 -1.6736
O -0.5201 2.1877 0.4618
N -3.1280 3.0947 2.9550
S -1.2487 -1.6340 -1.6166
H -4.3256 1.4569 2.5544
C 0.4447 1.3268 -1.5105

Rotational constants (GHz): 0.300, 0.228, 0.159